Conformers, calculated (isolated molecules, atoms numbered as in the SMILES, hydrogens last, ±0.4 kJ/mol)

O=CN1CCO[C@H](Cc2ccccc2)C1

conformer,shape,ΔE (kJ/mol)
1,O1-C2-N3-C4 2°; O6-C7-C8-C9 178°; C7-C8-C9-C10 -72°,0.0
2,O1-C2-N3-C4 -177°; O6-C7-C8-C9 67°; C7-C8-C9-C10 -80°,3.1
3,O1-C2-N3-C4 -176°; O6-C7-C8-C9 -69°; C7-C8-C9-C10 -104°,3.3
4,O1-C2-N3-C4 2°; O6-C7-C8-C9 -69°; C7-C8-C9-C10 -105°,3.4
5,O1-C2-N3-C4 -176°; O6-C7-C8-C9 -69°; C7-C8-C9-C10 -79°,18.2

O=CN1CCO[C@H](Cl)C1

conformer,shape,ΔE (kJ/mol)
1,O1-C2-N3-C4 -9°,0.0
2,O1-C2-N3-C4 4°,10.9
3,O1-C2-N3-C4 -9°,21.4

O=CN1CCO[C@H](F)C1

conformer,shape,ΔE (kJ/mol)
1,O1-C2-N3-C4 -8°,0.0
2,O1-C2-N3-C4 2°,10.0
3,O1-C2-N3-C4 -8°,16.6

O=CN1CCO[C@H](c2ccccc2)C1

conformer,shape,ΔE (kJ/mol)
1,O1-C2-N3-C4 -172°; O6-C7-C8-C9 161°,0.0
2,O1-C2-N3-C4 4°; O6-C7-C8-C9 -38°,22.2
3,O1-C2-N3-C4 176°; O6-C7-C8-C9 -125°,32.1